**Computed electron affinities of radicals (gas phase, 298.15 K, from a machine-learned potential, ±0.03 eV)**

radical: anion | electron affinity (eV)
[O]P(=O)(O)OCC(=O)OCC(F)(F)F: O=C(COP(=O)([O-])O)OCC(F)(F)F | 4.738